Distorted molecules: calculated positions (Å), displacements from the relaxed shape (Å), forces (eV/Å, ±0.009) and work on the way back, half of force times distance (eV); atoms in the order of the SMILES, hydrogens last

C=C[C@@H](N/C=C/C#CC)N(C)C:

C1: at (3.655, -0.555, 0.688); moved by (-0.008, -0.018, -0.026); force (1.006, 0.134, 0.703); work (0.014)
C2: at (3.142, 0.312, -0.182); moved by (-0.001, 0.021, 0.007); force (-0.303, -0.200, -0.461); work (0.004)
C3: at (1.661, 0.412, -0.549); moved by (-0.020, 0.021, -0.013); force (0.655, -0.465, -0.451); work (0.009)
N4: at (0.839, -0.233, 0.450); moved by (-0.029, 0.031, -0.019); force (0.236, 0.347, 1.631); work (0.014)
C5: at (-0.370, -0.814, 0.155); moved by (-0.012, -0.008, -0.009); force (-0.537, -0.239, 0.161); work (-0.003)
C6: at (-1.365, -1.086, 1.054); moved by (-0.020, -0.024, 0.009); force (1.633, 0.647, -1.037); work (0.029)
C7: at (-2.550, -1.689, 0.665); moved by (0.003, 0.020, 0.000); force (-3.230, -2.011, -0.872); work (0.025)
C8: at (-3.600, -2.277, 0.371); moved by (-0.009, -0.021, 0.001); force (2.706, 1.534, 0.507); work (0.028)
C9: at (-4.826, -2.933, -0.012); moved by (0.011, -0.008, -0.019); force (-0.755, 0.450, 0.935); work (0.015)
N10: at (1.364, 1.812, -0.835); moved by (0.006, 0.030, 0.002); force (-0.311, -0.217, 0.088); work (0.004)
C11: at (1.462, 2.660, 0.368); moved by (-0.003, 0.010, 0.045); force (-0.455, 0.803, -1.679); work (0.033)
C12: at (0.048, 1.934, -1.465); moved by (-0.005, 0.006, -0.007); force (0.795, 0.237, 0.646); work (0.004)
H13: at (3.052, -1.201, 1.315); moved by (0.010, 0.013, 0.034); force (-0.153, -0.019, -0.251); work (0.005)
H14: at (4.743, -0.589, 0.907); moved by (0.014, -0.026, 0.017); force (-0.886, 0.095, -0.390); work (0.011)
H15: at (3.792, 0.959, -0.775); moved by (0.010, 0.008, -0.012); force (-0.204, -0.154, 0.213); work (0.003)
H16: at (1.500, -0.181, -1.501); moved by (-0.009, -0.022, -0.034); force (0.139, 0.742, 0.860); work (0.023)
H17: at (0.982, 0.091, 1.441); moved by (0.002, 0.013, 0.032); force (-0.303, -0.526, -1.674); work (0.031)
H18: at (-0.490, -1.122, -0.895); moved by (-0.008, -0.041, -0.019); force (0.039, 0.253, 0.524); work (0.010)
H19: at (-1.241, -0.810, 2.072); moved by (-0.013, -0.028, -0.013); force (0.101, 0.250, 0.742); work (0.009)
H20: at (-5.352, -2.399, -0.791); moved by (-0.021, 0.012, 0.026); force (0.029, -0.025, -0.377); work (0.005)
H21: at (-4.670, -3.959, -0.264); moved by (-0.017, -0.005, 0.033); force (0.086, -0.611, -0.403); work (0.006)
H22: at (-5.496, -2.920, 0.855); moved by (0.026, 0.021, 0.003); force (0.009, -0.096, -0.118); work (0.001)
H23: at (1.342, 3.721, 0.006); moved by (-0.024, 0.035, 0.004); force (0.129, -1.008, 0.594); work (0.018)
H24: at (0.670, 2.438, 1.084); moved by (-0.014, -0.017, 0.010); force (-0.001, 0.036, 0.269); work (-0.001)
H25: at (2.446, 2.538, 0.786); moved by (0.008, 0.010, -0.009); force (0.229, 0.028, 0.370); work (0.001)
H26: at (-0.760, 1.673, -0.801); moved by (0.016, -0.006, -0.017); force (-0.489, -0.200, 0.416); work (0.007)
H27: at (-0.086, 2.953, -1.765); moved by (-0.015, -0.007, 0.018); force (-0.114, 0.580, -0.296); work (0.004)
H28: at (0.014, 1.294, -2.319); moved by (0.024, 0.010, 0.017); force (-0.054, -0.363, -0.650); work (0.008)

Sum of the work: 0.314 eV. Energy above the relaxed shape: 0.319 eV

Br[C@@H]1COO1:

Br1: at (1.193, 1.844, 0.341); moved by (-0.040, -0.068, 0.086); force (1.889, 2.196, 0.731); work (0.081)
C2: at (0.101, 0.652, -0.454); moved by (0.034, 0.122, 0.020); force (2.435, -3.927, 0.746); work (0.191)
C3: at (-0.338, -0.342, 0.605); moved by (0.055, 0.143, 0.066); force (-1.951, -2.446, -0.563); work (0.247)
O4: at (0.473, -1.403, 0.043); moved by (-0.105, 0.008, 0.051); force (1.020, 0.375, -0.040); work (0.053)
O5: at (0.956, -0.554, -1.147); moved by (0.182, -0.073, 0.011); force (-2.172, 1.846, 2.061); work (0.254)
H6: at (-0.456, 1.123, -1.178); moved by (0.188, 0.078, -0.070); force (-1.699, 0.522, -1.302); work (0.094)
H7: at (-1.345, -0.742, 0.422); moved by (0.064, 0.098, 0.053); force (-0.256, 0.714, 0.066); work (-0.029)
H8: at (-0.277, -0.273, 1.742); moved by (-0.071, -0.002, 0.157); force (0.733, 0.721, -1.699); work (0.160)

Sum of the work: 1.051 eV. Energy above the relaxed shape: 1.112 eV

C#Cc1ccnc(Cl)n1:

C1: at (-2.822, 1.390, 0.545); moved by (-0.036, 0.076, -0.052); force (3.521, -1.214, -1.122); work (0.080)
C2: at (-1.804, 0.835, 0.378); moved by (-0.118, -0.029, -0.015); force (6.922, -1.662, -0.753); work (0.379)
C3: at (-0.354, 0.354, 0.161); moved by (0.044, 0.060, 0.026); force (-3.386, -2.621, -0.979); work (0.166)
C4: at (-0.211, -0.968, -0.455); moved by (0.066, -0.009, 0.006); force (-6.752, 3.575, 1.074); work (0.236)
C5: at (1.027, -1.342, -0.661); moved by (0.018, 0.083, 0.008); force (1.351, -6.393, -2.464); work (0.263)
N6: at (2.085, -0.738, -0.274); moved by (-0.008, -0.012, 0.050); force (1.359, 1.712, 0.384); work (0.006)
C7: at (1.757, 0.448, 0.244); moved by (-0.089, -0.002, 0.008); force (11.092, -2.676, -0.819); work (0.494)
Cl8: at (3.231, 1.403, 0.680); moved by (0.000, 0.034, -0.009); force (-0.282, -0.448, -0.164); work (0.007)
N9: at (0.757, 1.014, 0.501); moved by (0.081, 0.000, 0.010); force (-9.536, 4.278, 1.688); work (0.378)
H10: at (-3.671, 1.682, 0.788); moved by (0.077, -0.041, 0.005); force (-7.084, 2.659, 1.790); work (0.323)
H11: at (-1.214, -1.509, -0.768); moved by (-0.066, 0.020, -0.025); force (2.598, 0.990, 0.633); work (0.084)
H12: at (1.146, -2.388, -1.149); moved by (-0.044, 0.000, -0.022); force (0.197, 1.798, 0.731); work (0.012)

Sum of the work: 2.427 eV. Energy above the relaxed shape: 2.330 eV

Nc1ccc(/C=C/C=C\C=C\F)cc1:

N1: at (2.862, -4.036, -1.711); moved by (0.093, -0.033, 0.108); force (-3.925, 10.587, -8.497); work (0.816)
C2: at (2.111, -3.022, -1.104); moved by (0.077, 0.046, -0.011); force (0.385, -6.210, 4.184); work (0.151)
C3: at (1.605, -1.913, -1.609); moved by (-0.048, -0.058, 0.068); force (4.344, 0.969, -8.400); work (0.418)
C4: at (0.918, -0.969, -1.041); moved by (0.044, -0.021, -0.060); force (-5.247, 5.712, 4.572); work (0.313)
C5: at (0.420, -1.085, 0.303); moved by (-0.022, 0.126, -0.022); force (3.608, -7.266, 0.701); work (0.505)
C6: at (-0.440, -0.388, 1.202); moved by (-0.066, -0.101, 0.097); force (1.956, 3.962, -6.178); work (0.564)
C7: at (-0.731, 0.871, 0.783); moved by (0.089, -0.055, 0.059); force (-1.350, 0.203, -2.950); work (0.153)
C8: at (-1.596, 1.753, 1.497); moved by (0.024, -0.007, -0.093); force (3.120, -9.672, 6.910); work (0.250)
C9: at (-2.003, 2.853, 1.265); moved by (0.112, -0.128, -0.030); force (-6.850, 15.790, -1.567); work (1.371)
C10: at (-1.941, 3.839, 0.122); moved by (0.002, 0.156, 0.082); force (6.262, -13.453, -1.601); work (1.109)
C11: at (-2.364, 4.955, 0.009); moved by (0.098, 0.062, 0.166); force (-4.332, 10.406, -3.883); work (0.212)
F12: at (-2.257, 5.592, -1.370); moved by (0.047, 0.052, -0.048); force (-0.161, -1.152, 3.308); work (0.113)
C13: at (0.966, -2.442, 0.910); moved by (0.139, -0.014, 0.014); force (-2.421, -0.177, -0.183); work (0.168)
C14: at (1.668, -3.465, 0.204); moved by (0.060, -0.122, -0.002); force (-7.317, 21.174, -8.381); work (1.503)
H15: at (3.316, -3.557, -2.570); moved by (-0.012, 0.054, -0.010); force (-0.661, -1.971, 1.826); work (0.058)
H16: at (3.305, -4.693, -1.345); moved by (0.004, -0.048, -0.089); force (4.629, -6.610, 4.619); work (0.038)
H17: at (2.151, -1.599, -2.899); moved by (0.182, 0.029, -0.211); force (-1.816, -1.005, 3.808); work (0.582)
H18: at (0.494, 0.031, -1.387); moved by (-0.106, 0.052, 0.078); force (1.303, -1.641, -0.984); work (0.150)
H19: at (-0.630, -0.758, 2.089); moved by (0.007, -0.129, -0.012); force (-1.034, -1.656, 4.313); work (-0.077)
H20: at (-0.608, 1.187, -0.449); moved by (-0.032, -0.114, -0.187); force (0.064, -0.934, 3.798); work (0.303)
H21: at (-1.860, 1.552, 2.732); moved by (-0.026, 0.199, 0.160); force (0.922, -0.511, -3.563); work (0.348)
H22: at (-2.684, 3.560, 1.970); moved by (0.013, 0.069, -0.084); force (1.498, -2.550, -0.377); work (0.062)
H23: at (-1.375, 3.250, -0.779); moved by (0.013, 0.021, -0.010); force (-1.379, 2.236, 1.643); work (-0.006)
H24: at (-3.033, 5.572, 0.633); moved by (0.003, 0.111, 0.073); force (0.813, -0.327, -0.408); work (0.032)
H25: at (0.468, -2.804, 1.882); moved by (-0.043, -0.145, -0.023); force (1.022, 0.967, -1.164); work (0.079)
H26: at (1.954, -4.155, 0.553); moved by (0.066, 0.123, -0.121); force (6.566, -16.869, 8.455); work (1.332)

Sum of the work: 10.545 eV. Energy above the relaxed shape: 10.435 eV

CC(=O)C/C=C/C(=O)OC[N+](=O)[O-]:

C1: at (-2.335, 2.902, -2.289); moved by (-0.017, -0.006, 0.015); force (2.181, -0.229, -0.171); work (0.019)
C2: at (-1.487, 2.232, -1.244); moved by (0.000, 0.009, 0.009); force (-0.515, -0.573, -0.745); work (0.006)
O3: at (-1.146, 2.800, -0.243); moved by (-0.030, 0.015, 0.005); force (0.378, 0.084, 0.542); work (0.004)
C4: at (-1.131, 0.774, -1.560); moved by (-0.006, 0.002, -0.029); force (1.570, 0.469, 1.474); work (0.026)
C5: at (-0.289, 0.148, -0.447); moved by (0.012, -0.017, 0.001); force (0.096, 1.835, -1.278); work (0.016)
C6: at (-0.584, -0.992, 0.123); moved by (0.018, 0.002, -0.017); force (-0.358, -1.580, 0.808); work (0.012)
C7: at (0.214, -1.644, 1.167); moved by (-0.004, -0.028, -0.019); force (1.018, 1.365, 0.134); work (0.022)
O8: at (-0.004, -2.680, 1.698); moved by (0.001, 0.003, 0.008); force (-0.484, -1.173, 0.332); work (0.001)
O9: at (1.310, -0.878, 1.532); moved by (0.022, -0.038, -0.020); force (-0.478, 0.924, -0.396); work (0.019)
C10: at (2.163, -1.402, 2.455); moved by (0.017, 0.036, -0.003); force (-1.544, -2.885, -0.403); work (0.064)
N11: at (3.041, -2.428, 1.752); moved by (-0.049, -0.035, -0.007); force (2.852, 0.562, 1.782); work (0.086)
O12: at (2.953, -2.569, 0.574); moved by (0.006, 0.021, 0.004); force (-0.646, -0.462, -1.334); work (0.009)
O13: at (3.967, -2.889, 2.459); moved by (0.036, 0.002, -0.027); force (-1.520, 0.291, -0.483); work (0.021)
H14: at (-1.788, 2.961, -3.222); moved by (-0.020, 0.023, 0.024); force (0.209, -0.163, -0.282); work (0.007)
H15: at (-2.534, 3.876, -1.998); moved by (0.020, -0.041, -0.012); force (-0.515, 1.799, 0.676); work (0.046)
H16: at (-3.206, 2.384, -2.476); moved by (0.030, 0.036, 0.008); force (-1.882, -1.204, -0.317); work (0.051)
H17: at (-0.582, 0.767, -2.500); moved by (-0.005, 0.016, -0.021); force (0.045, -0.051, -0.103); work (-0.001)
H18: at (-2.016, 0.211, -1.682); moved by (0.027, 0.006, 0.017); force (-1.095, -0.557, -0.316); work (0.019)
H19: at (0.584, 0.716, -0.127); moved by (0.004, 0.007, 0.009); force (-0.179, -0.221, -0.093); work (0.002)
H20: at (-1.452, -1.590, -0.105); moved by (0.025, -0.022, 0.027); force (-0.197, 0.097, -0.316); work (0.008)
H21: at (1.672, -2.019, 3.212); moved by (0.037, 0.019, 0.008); force (-0.087, 0.341, 0.019); work (-0.002)
H22: at (2.780, -0.685, 2.877); moved by (0.007, -0.013, -0.021); force (1.149, 1.334, 0.472); work (0.010)

Sum of the work: 0.444 eV. Energy above the relaxed shape: 0.433 eV